Electron affinities of radicals (computed, gas phase, 298.15 K, ±0.02 eV)

radical	anion	electron affinity (eV)
[CH2]C(=O)CSC(C)=O	[CH2-]C(=O)CSC(C)=O	2.177
CC(=O)[CH]SC(C)=O	CC(=O)[CH-]SC(C)=O	2.105
[CH2]C(=O)SCC(C)=O	[CH2-]C(=O)SCC(C)=O	2.567
COCC(C)OC(=O)[CH]OC(F)(F)F	COCC(C)OC(=O)[CH-]OC(F)(F)F	2.208